Calculated positions (Å) and forces (eV/Å, ±0.009), one bond to hydrogen stretched or pressed. Atoms in the order of the SMILES, hydrogens last

molecule                     bond    relaxed length (Å)  length (Å)  force on H, away from its neighbour (eV/Å)  energy above the relaxed shape (eV)
CC(=O)CBCC1CCC1              C9–H22  1.088               1.305       -3.928                                      0.526
C[Si](C)(C)CC(=O)/C=C(/O)Br  C4–H19  1.092               1.312       -3.935                                      0.531
CC(=O)O[C@H](CCN)C1CCC1      C9–H23  1.093               1.005       3.672                                       0.148
OC(O)(CCCl)C1CCC1            C9–H21  1.087               0.956       6.479                                       0.373

# CC(=O)CBCC1CCC1

{"atoms": ["C", "C", "O", "C", "B", "C", "C", "C", "C", "C", "H", "H", "H", "H", "H", "H", "H", "H", "H", "H", "H", "H", "H", "H", "H"],
 "positions": [[-0.922, 0.612, 3.638], [-0.418, -0.55, 2.819], [-1.134, -1.488, 2.539], [0.997, -0.46, 2.324], [1.147, 0.087, 0.854], [-0.064, 0.312, -0.097], [0.245, 0.409, -1.578], [-0.907, 0.582, -2.595], [-0.132, -0.341, -3.559], [0.64, -0.88, -2.335], [-0.365, 0.668, 4.574], [-0.751, 1.548, 3.106], [-1.981, 0.49, 3.847], [1.406, -1.477, 2.259], [1.639, 0.098, 3.008], [2.257, 0.346, 0.488], [-0.856, -0.42, 0.087], [-0.491, 1.27, 0.252], [1.004, 1.175, -1.757], [-1.155, 1.589, -2.925], [-1.809, 0.093, -2.228], [-0.814, -1.192, -4.275], [0.522, 0.234, -4.214], [1.698, -1.109, -2.447], [0.129, -1.742, -1.903]],
 "forces": [[-0.02, -0.02, 0.007], [-0.001, 0.027, -0.001], [-0.003, -0.016, 0.0], [0.0, -0.016, 0.013], [0.01, 0.01, -0.004], [-0.011, -0.013, -0.007], [0.006, 0.039, -0.1], [-0.121, -0.071, -0.044], [-1.824, -2.249, -1.752], [-0.017, -0.157, -0.058], [0.003, 0.004, 0.0], [0.005, 0.009, -0.002], [0.017, 0.001, -0.004], [-0.002, 0.011, -0.003], [0.0, -0.004, -0.005], [-0.004, -0.005, -0.001], [-0.003, -0.003, -0.001], [0.003, 0.001, -0.005], [-0.002, -0.006, 0.011], [0.003, -0.011, -0.024], [0.005, 0.012, 0.012], [2.085, 2.586, 2.098], [-0.108, -0.141, -0.125], [-0.027, 0.001, -0.019], [0.01, 0.011, 0.013]]}

# C[Si](C)(C)CC(=O)/C=C(/O)Br

{"atoms": ["C", "Si", "C", "C", "C", "C", "O", "C", "C", "O", "Br", "H", "H", "H", "H", "H", "H", "H", "H", "H", "H", "H", "H", "H"],
 "positions": [[-2.49, 0.283, 0.056], [-1.025, -0.852, 0.229], [-1.556, -2.64, 0.187], [-0.107, -0.492, 1.814], [0.131, -0.569, -1.248], [0.666, 0.83, -1.262], [0.041, 1.745, -1.77], [1.959, 1.014, -0.574], [2.624, 2.165, -0.415], [3.799, 2.195, 0.239], [2.063, 3.842, -1.044], [-3.086, 0.023, -0.819], [-3.135, 0.223, 0.934], [-2.167, 1.318, -0.062], [-2.057, -2.879, -0.752], [-0.7, -3.309, 0.291], [-2.25, -2.859, 1.0], [0.215, 0.549, 1.861], [-0.877, -0.72, 2.851], [0.779, -1.121, 1.916], [0.936, -1.305, -1.211], [-0.46, -0.725, -2.152], [2.438, 0.144, -0.144], [4.131, 3.097, 0.245]],
 "forces": [[0.012, 0.008, 0.022], [-0.179, -0.041, 0.105], [0.01, -0.013, 0.008], [-1.995, -0.596, 2.648], [0.041, -0.015, 0.024], [0.022, 0.029, -0.005], [0.002, -0.009, -0.001], [-0.015, -0.021, 0.011], [0.005, 0.02, 0.002], [-0.015, -0.018, -0.009], [0.002, -0.011, 0.004], [-0.004, -0.002, -0.019], [0.01, -0.006, -0.008], [0.0, 0.0, 0.0], [0.002, -0.003, -0.004], [-0.01, 0.001, -0.004], [0.012, 0.015, -0.007], [-0.11, -0.021, 0.171], [2.324, 0.689, -3.1], [-0.105, -0.038, 0.172], [-0.002, 0.006, -0.008], [-0.014, 0.0, 0.003], [-0.002, 0.01, -0.007], [0.009, 0.016, 0.004]]}

# CC(=O)O[C@H](CCN)C1CCC1

{"atoms": ["C", "C", "O", "O", "C", "C", "C", "N", "C", "C", "C", "C", "H", "H", "H", "H", "H", "H", "H", "H", "H", "H", "H", "H", "H", "H", "H", "H", "H"],
 "positions": [[3.143, -0.523, -0.664], [1.692, -0.885, -0.793], [1.274, -1.847, -1.389], [0.921, 0.013, -0.161], [-0.512, -0.193, -0.183], [-1.125, 0.781, -1.173], [-0.663, 0.59, -2.618], [-0.976, -0.691, -3.233], [-1.021, 0.012, 1.224], [-0.402, -0.801, 2.382], [-0.559, 0.448, 3.277], [-0.658, 1.303, 1.994], [3.315, 0.444, -1.132], [3.747, -1.282, -1.147], [3.41, -0.436, 0.386], [-0.692, -1.222, -0.494], [-0.894, 1.798, -0.846], [-2.211, 0.665, -1.124], [-1.105, 1.38, -3.226], [0.418, 0.731, -2.677], [-1.964, -0.892, -3.161], [-0.472, -1.436, -2.772], [-2.018, -0.113, 1.213], [0.649, -1.011, 2.182], [-0.902, -1.719, 2.682], [0.243, 0.675, 3.974], [-1.505, 0.431, 3.815], [-1.371, 2.125, 1.979], [0.321, 1.668, 1.687]],
 "forces": [[-0.034, -0.007, -0.001], [0.01, -0.008, -0.014], [0.003, 0.016, 0.011], [0.021, -0.015, -0.023], [0.101, 0.017, 0.006], [0.033, -0.013, 0.012], [0.0, 0.0, 0.006], [-0.005, 0.026, -0.011], [3.429, 0.408, 0.013], [0.073, -0.007, -0.016], [-0.01, 0.002, -0.014], [0.088, 0.031, -0.003], [0.006, 0.011, -0.003], [0.009, -0.005, -0.002], [0.001, 0.002, 0.01], [-0.008, 0.001, 0.0], [0.002, 0.011, 0.002], [-0.026, -0.001, -0.004], [-0.004, 0.0, -0.002], [-0.007, 0.0, 0.004], [-0.013, -0.005, -0.002], [0.012, -0.021, 0.008], [-3.644, -0.454, -0.022], [-0.004, -0.003, 0.017], [-0.007, 0.004, -0.001], [0.006, 0.004, 0.011], [-0.004, 0.003, 0.006], [-0.017, 0.0, -0.003], [-0.009, 0.003, 0.013]]}

# OC(O)(CCCl)C1CCC1

{"atoms": ["O", "C", "O", "C", "C", "Cl", "C", "C", "C", "C", "H", "H", "H", "H", "H", "H", "H", "H", "H", "H", "H", "H", "H"],
 "positions": [[-0.591, -1.51, 0.018], [0.416, -0.55, 0.206], [1.21, -0.882, 1.33], [1.378, -0.463, -0.977], [2.352, -1.613, -1.113], [1.555, -3.151, -1.602], [-0.278, 0.78, 0.425], [-1.41, 0.869, 1.474], [-2.13, 1.857, 0.529], [-1.279, 1.298, -0.631], [-0.176, -2.324, -0.289], [0.611, -0.965, 2.076], [1.983, 0.439, -0.846], [0.796, -0.342, -1.891], [3.086, -1.411, -1.885], [2.849, -1.819, -0.171], [0.487, 1.53, 0.632], [-1.948, -0.075, 1.536], [-1.151, 1.215, 2.473], [-1.86, 2.887, 0.757], [-3.081, 1.79, 0.457], [-1.777, 0.46, -1.115], [-0.913, 1.993, -1.384]],
 "forces": [[0.015, -0.003, 0.005], [0.0, -0.012, -0.014], [0.01, 0.001, -0.012], [0.019, 0.021, -0.015], [0.002, -0.011, 0.021], [0.005, 0.003, 0.002], [0.0, -0.023, -0.011], [0.078, 0.047, 0.01], [6.195, 0.531, 0.493], [0.072, -0.003, 0.038], [-0.012, 0.013, 0.0], [-0.009, -0.003, 0.018], [-0.017, -0.023, 0.002], [-0.001, 0.006, -0.002], [-0.007, -0.003, -0.005], [0.005, 0.001, -0.005], [-0.003, -0.002, 0.001], [-0.014, -0.011, -0.005], [0.005, -0.012, -0.015], [0.095, -0.018, 0.002], [-6.439, -0.513, -0.501], [-0.011, 0.004, -0.002], [0.01, 0.007, -0.004]]}